## Enthalpies of isomers, computed (gas phase, 298.15 K)

### C12H11ClN4O3S (±1.3 kJ/mol)

isomer,ΔH relative to the lowest isomer listed (kJ/mol)
CC[C@H](Cl)c1ncnc2c1S[C@@H](OC(=O)c1ncno1)C2,2
CC[C@H](Cl)c1ncnc2c1S[C@H](OC(=O)c1ncno1)C2,0

### C8H14O2 (±0.8 kJ/mol)

isomer,ΔH relative to the lowest isomer listed (kJ/mol)
C=CC[C@H](O)[C@@H](O)CC=C,1
C=CC[C@H](O)[C@H](O)CC=C,0

### C14H21N7 (±1.3 kJ/mol)

isomer,ΔH relative to the lowest isomer listed (kJ/mol)
c1c[nH]c(N[C@H]2CCCC[C@@H](NCc3ncncn3)N2)c1,6
c1c[nH]c(N[C@H]2CCCC[C@H](NCc3ncncn3)N2)c1,0

### C10H12S2 (±0.9 kJ/mol)

isomer,ΔH relative to the lowest isomer listed (kJ/mol)
CS/C=C/[C@H]1C[C@@H]1c1cccs1,3
CS/C=C/[C@H]1C[C@H]1c1cccs1,2
CS/C=C\[C@H]1C[C@@H]1c1cccs1,0
CS/C=C\[C@H]1C[C@H]1c1cccs1,0

### C9H14O2 (±0.9 kJ/mol)

isomer,ΔH relative to the lowest isomer listed (kJ/mol)
C=CO[C@H](/C=C/C1CC1)CO,3
C=CO[C@H](/C=C\C1CC1)CO,0

### C7H11NO3 (±2 kJ/mol)

isomer,ΔH relative to the lowest isomer listed (kJ/mol)
C=CN1CCO[C@H](C(=O)O)C1,153
CO[C@H]1NC(=O)[C@H]1CC(C)=O,146
COCC(=O)O[C@H](C)CC#N,139
CC(=O)C(=O)CC(=O)N(C)C,99
NC(=O)CC(=O)OCC1CC1,87
C=CCN(C)C(=O)CC(=O)O,74
N#CCC[C@H](CCO)C(=O)O,64
O=CN1CCC(C(=O)O)CC1,0

### C4H5N (±1 kJ/mol)

isomer,ΔH relative to the lowest isomer listed (kJ/mol)
C#CCN=C,232
C#C/C=N/C,213
C#CCC=N,189
CC#CC=N,174
C#CC(C)=N,171
C#C/C=C\N,169
[C-]#[N+]CC=C,151
C=CCC#N,55
C=C(C)C#N,42
C/C=C\C#N,39
c1cc[nH]c1 (pyrrole),0

### C2H5NO2 (±1 kJ/mol)

isomer,ΔH relative to the lowest isomer listed (kJ/mol)
NC/C=[O+]\[O-],385
CCON=O,209
CC[N+](=O)[O-],203
CO/C=N/O,157
O/C=N/CO,0